Calculated reaction thermochemistry (isolated molecules, 298.15 K, machine-learned potential, ±0.02 eV):

reaction: type, reaction enthalpy (eV), Gibbs energy of reaction (eV)
- CCP(C)(C)=O + ClCl (chlorine) → CC(Cl)P(C)(C)=O + Cl (hydrogen chloride): chlorination of a saturated carbon, -1.262, -1.228
- COCCP(C)(C)=O + C (methane) → CCOC + CP(C)(C)=O (trimethylphosphine oxide): exchange of groups with methane, 0.089, 0.018
- COCP(C)(C)=O + ClCl (chlorine) → COC(Cl)P(C)(C)=O + Cl (hydrogen chloride): chlorination of a saturated carbon, -1.334, -1.297
- CP(C)(=O)CB(O)O + ClCl (chlorine) → CP(=O)(CCl)CB(O)O + Cl (hydrogen chloride): chlorination of a saturated carbon, -1.071, -1.042
- CP(C)(=O)CC(F)F + C (methane) → CC(F)F + CP(C)(C)=O (trimethylphosphine oxide): exchange of groups with methane, -0.006, -0.071
- CP(C)(=O)CC(N)=O + C (methane) → CCP(C)(C)=O + NC=O (formamide): exchange of groups with methane, 0.546, 0.421